Bond dissociation enthalpies (computed, isolated molecules, 298.15 K, some bonds left out, machine-learned potential, ±2 kJ/mol)

**C=CC(C)CC(C)(C)C**

bond: radicals formed; bond dissociation enthalpy (kJ/mol)
C-C: C=C[CH]C + [CH2]C(C)(C)C; 300.7
C-C: C=C[CH]CC(C)(C)C + [CH3]; 300.8
C-H: C=C[C](C)CC(C)(C)C + [H]; 340.8
C-C: [CH2]C(C)C=C + C[C](C)C; 355.0
C-C: C=CC(C)C[C](C)C + [CH3]; 355.4
C-C: [CH]=C + C[CH]CC(C)(C)C; 406.5
C-H: C=CC(C)[CH]C(C)(C)C + [H]; 411.2
C-H: [CH2]C(C=C)CC(C)(C)C + [H]; 426.3
C-H: [CH2]C(C)(C)CC(C)C=C + [H]; 427.5
C-H: C=[C]C(C)CC(C)(C)C + [H]; 451.0
C-H: [CH]=CC(C)CC(C)(C)C + [H]; 464.4

**O=C(Cc1cccs1)NO**

N-O: [NH]C(=O)Cc1cccs1 + [OH]; 298.9
C-N: O=[C]Cc1cccs1 + [NH]O; 333.1
O-H: [O]NC(=O)Cc1cccs1 + [H]; 333.4
C-H: O=C([CH]c1cccs1)NO + [H]; 349.5
N-H: O=C(Cc1cccs1)[N]O + [H]; 363.7
C-C: [CH2]C(=O)NO + [c]1cccs1; 435.4
C-H: O=C(Cc1[c]ccs1)NO + [H]; 483.7
C-H: O=C(Cc1c[c]cs1)NO + [H]; 484.2
C-H: O=C(Cc1cc[c]s1)NO + [H]; 493.4

**CC(=O)Oc1ccc2cccc(C(N)=O)c2c1**

C-O: C[C]=O + NC(=O)c1cccc2ccc([O])cc12; 313.9
C-C: [CH3] + NC(=O)c1cccc2ccc(O[C]=O)cc12; 390.0
C-N: CC(=O)Oc1ccc2cccc([C]=O)c2c1 + [NH2]; 404.8
C-H: [CH2]C(=O)Oc1ccc2cccc(C(N)=O)c2c1 + [H]; 412.4
C-C: CC(=O)Oc1ccc2ccc[c]c2c1 + N[C]=O; 416.6
C-O: CC([O])=O + NC(=O)c1cccc2cc[c]cc12; 420.0
C-H: CC(=O)Oc1[c]c2c(C(N)=O)cccc2cc1 + [H]; 456.5
N-H: CC(=O)Oc1ccc2cccc(C([NH])=O)c2c1 + [H]; 463.0
C-H: CC(=O)Oc1ccc2cc[c]c(C(N)=O)c2c1 + [H]; 466.0
C-H: CC(=O)Oc1ccc2c[c]cc(C(N)=O)c2c1 + [H]; 473.5
C-H: CC(=O)Oc1ccc2[c]ccc(C(N)=O)c2c1 + [H]; 473.6
C-H: CC(=O)Oc1c[c]c2cccc(C(N)=O)c2c1 + [H]; 474.5
C-H: CC(=O)Oc1[c]cc2cccc(C(N)=O)c2c1 + [H]; 477.5

**CC#CCC(=O)NC**

C-C: [CH2]C#CC + CN[C]=O; 323.3
C-H: CC#C[CH]C(=O)NC + [H]; 359.5
C-H: [CH2]C#CCC(=O)NC + [H]; 381.5
C-H: [CH2]NC(=O)CC#CC + [H]; 391.2
C-N: CC#CCC([NH])=O + [CH3]; 407.3
C-N: CC#CC[C]=O + C[NH]; 415.5
N-H: CC#CCC(=O)[N]C + [H]; 458.0
C-C: [C]#CC + [CH2]C(=O)NC; 510.0
C-C: [CH3] + [C]#CCC(=O)NC; 526.8

**NC(O)C(=O)NC[N+](=O)[O-]**

C-N: [CH2]NC(=O)C(N)O + O=[N+][O-]; 229.1
C-N: [NH2] + O=C([CH]O)NC[N+](=O)[O-]; 334.1
C-H: N[C](O)C(=O)NC[N+](=O)[O-] + [H]; 348.7
C-O: N[CH]C(=O)NC[N+](=O)[O-] + [OH]; 351.8
C-H: NC(O)C(=O)N[CH][N+](=O)[O-] + [H]; 374.3
C-C: N[CH]O + O=[C]NC[N+](=O)[O-]; 376.5
C-N: [NH]C(=O)C(N)O + [CH2][N+](=O)[O-]; 420.9
C-N: NC(O)[C]=O + [NH]C[N+](=O)[O-]; 428.0
N-H: [NH]C(O)C(=O)NC[N+](=O)[O-] + [H]; 432.8
O-H: NC([O])C(=O)NC[N+](=O)[O-] + [H]; 461.1
N-H: NC(O)C(=O)[N]C[N+](=O)[O-] + [H]; 477.0

**FC(F)(F)C1CN(Cl)CCO1**

Cl-N: FC(F)(F)C1C[N]CCO1 + [Cl]; 238.5
C-C: F[C](F)F + ClN1C[CH]OCC1; 393.1
C-H: FC(F)(F)[C]1CN(Cl)CCO1 + [H]; 403.3
C-H: FC(F)(F)C1CN(Cl)C[CH]O1 + [H]; 405.6
C-F: [F] + F[C](F)C1CN(Cl)CCO1; 526.9